Conformers, calculated (gas phase, atoms numbered as in the SMILES, hydrogens last, ±0.4 kJ/mol):

C[Si](C)(CO)[C@@H](OC(=O)c1cc(C(F)(F)F)sn1)S(N)(=O)=O

conformer: shape, relative energy (kJ/mol)
- 1: C1-Si2-C4-O5 171°; Si2-C4-O5-H31 57°; C1-Si2-C6-O7 152°; Si2-C6-O7-C8 -99°; C6-O7-C8-O9 3°; hydrogen bond N20-H···O5 1.96 Å, 0.00
- 2: C1-Si2-C4-O5 167°; Si2-C4-O5-H31 62°; C1-Si2-C6-O7 64°; Si2-C6-O7-C8 -133°; C6-O7-C8-O9 4°; hydrogen bond O5-H···O22 1.97 Å, 3.57
- 3: C1-Si2-C4-O5 -60°; Si2-C4-O5-H31 -91°; C1-Si2-C6-O7 -39°; Si2-C6-O7-C8 -134°; C6-O7-C8-O9 9°; hydrogen bond O5-H···O21 2.00 Å; hydrogen bond N20-H···O5 2.17 Å, 4.96
- 4: C1-Si2-C4-O5 60°; Si2-C4-O5-H31 175°; C1-Si2-C6-O7 49°; Si2-C6-O7-C8 -169°; C6-O7-C8-O9 0°; hydrogen bond N20-H···O9 2.27 Å, 6.31
- 5: C1-Si2-C4-O5 173°; Si2-C4-O5-H31 55°; C1-Si2-C6-O7 77°; Si2-C6-O7-C8 -131°; C6-O7-C8-O9 6°, 10.19

C#C[C@@H]1N[C@@]23COC[C@@H](OCC)[C@]2(NC)C[C@@H](OC)O[C@H]3S1

- 1: C8-C9-O10-C11 -91°; C9-O10-C11-C12 177°; C9-C13-N14-C15 80°; C16-C17-O18-C19 -168°; hydrogen bond N4-H···O18 2.29 Å, 0.00
- 2: C8-C9-O10-C11 -87°; C9-O10-C11-C12 -82°; C9-C13-N14-C15 56°; C16-C17-O18-C19 -177°; N4 on C5 equatorial; C21 on C5 axial; O10 on C9 equatorial; N14 on C13 axial; C16 on C13 equatorial; N4 on C5 axial; C6 on C5 equatorial; C9 on C13 axial; N14 on C13 equatorial; O18 on C17 equatorial; S22 on C21 equatorial; hydrogen bond N4-H···N14 2.16 Å, 1.03
- 3: C8-C9-O10-C11 -79°; C9-O10-C11-C12 179°; C9-C13-N14-C15 172°; C16-C17-O18-C19 -172°; hydrogen bond N4-H···O18 2.07 Å; hydrogen bond N14-H···O7 2.23 Å, 17.74
- 4: C8-C9-O10-C11 -98°; C9-O10-C11-C12 70°; C9-C13-N14-C15 -76°; C16-C17-O18-C19 -171°; hydrogen bond N4-H···O18 2.17 Å; hydrogen bond N14-H···O7 2.13 Å, 19.13
- 5: C8-C9-O10-C11 -86°; C9-O10-C11-C12 -84°; C9-C13-N14-C15 -73°; C16-C17-O18-C19 -175°, 20.74

C#C[C@@H]1N[C@]23COC[C@@H](OCC)[C@@]2(NC)C[C@H](OC)O[C@H]3S1

- 1: C8-C9-O10-C11 -73°; C9-O10-C11-C12 -79°; C9-C13-N14-C15 49°; C16-C17-O18-C19 173°; hydrogen bond N14-H···O18 2.15 Å, 0.00
- 2: C8-C9-O10-C11 -88°; C9-O10-C11-C12 -180°; C9-C13-N14-C15 56°; C16-C17-O18-C19 172°; N4 on C5 axial; C21 on C5 equatorial; O10 on C9 equatorial; N14 on C13 equatorial; C16 on C13 axial; N4 on C5 equatorial; C6 on C5 axial; C9 on C13 equatorial; N14 on C13 axial; O18 on C17 axial; S22 on C21 equatorial; hydrogen bond N14-H···N4 2.25 Å, 0.52
- 3: C8-C9-O10-C11 -86°; C9-O10-C11-C12 -85°; C9-C13-N14-C15 77°; C16-C17-O18-C19 173°; N4 on C5 axial; C21 on C5 equatorial; O10 on C9 equatorial; N14 on C13 equatorial; C16 on C13 axial; N4 on C5 equatorial; C6 on C5 axial; C9 on C13 equatorial; N14 on C13 axial; O18 on C17 axial; S22 on C21 equatorial, 2.46
- 4: C8-C9-O10-C11 -139°; C9-O10-C11-C12 -179°; C9-C13-N14-C15 -70°; C16-C17-O18-C19 175°; N4 on C5 axial; C21 on C5 equatorial; O10 on C9 equatorial; N14 on C13 equatorial; C16 on C13 axial; N4 on C5 equatorial; C6 on C5 axial; C9 on C13 equatorial; N14 on C13 axial; O18 on C17 axial; S22 on C21 equatorial; hydrogen bond N14-H···O18 2.16 Å, 3.19
- 5: C8-C9-O10-C11 -85°; C9-O10-C11-C12 -83°; C9-C13-N14-C15 75°; C16-C17-O18-C19 174°; N4 on C5 axial; C21 on C5 equatorial; O10 on C9 equatorial; N14 on C13 equatorial; C16 on C13 axial; N4 on C5 equatorial; C6 on C5 axial; C9 on C13 equatorial; N14 on C13 axial; O18 on C17 axial; S22 on C21 equatorial, 6.67

C#C[C@@H]1N[C@]23COC[C@@H](OCC)[C@]2(NC)C[C@H](OC)O[C@H]3S1

- 1: C8-C9-O10-C11 -77°; C9-O10-C11-C12 -170°; C9-C13-N14-C15 -75°; C16-C17-O18-C19 171°; hydrogen bond N14-H···O20 2.17 Å, 0.00
- 2: C8-C9-O10-C11 -77°; C9-O10-C11-C12 -179°; C9-C13-N14-C15 -81°; C16-C17-O18-C19 171°; hydrogen bond N14-H···O7 1.98 Å, 1.09
- 3: C8-C9-O10-C11 -152°; C9-O10-C11-C12 171°; C9-C13-N14-C15 -80°; C16-C17-O18-C19 171°; hydrogen bond N14-H···O7 1.97 Å, 4.24
- 4: C8-C9-O10-C11 -146°; C9-O10-C11-C12 173°; C9-C13-N14-C15 -78°; C16-C17-O18-C19 171°; hydrogen bond N14-H···O20 2.27 Å, 22.15

COC(=O)[C@@H]1CCC[C@@H](C(F)(F)F)C1

- 1: C1-O2-C3-O4 -1°; O2-C3-C5-C6 -65°; C8-C9-C10-F11 -59°; C3 on C5 axial; C10 on C9 equatorial, 0.00
- 2: C1-O2-C3-O4 -1°; O2-C3-C5-C6 169°; C8-C9-C10-F11 -178°; C3 on C5 axial; C10 on C9 equatorial, 1.13
- 3: C1-O2-C3-O4 -1°; O2-C3-C5-C6 -74°; C8-C9-C10-F11 -176°; C3 on C5 equatorial; C10 on C9 axial, 7.10
- 4: C1-O2-C3-O4 0°; O2-C3-C5-C6 -163°; C8-C9-C10-F11 -176°; C3 on C5 equatorial; C10 on C9 axial, 8.62
- 5: C1-O2-C3-O4 0°; O2-C3-C5-C6 61°; C8-C9-C10-F11 -176°; C3 on C5 equatorial; C10 on C9 axial, 12.08

c1ncc2c(n1)CC[C@@H]1CCCC[C@@H]21

- 1: C8 on C9 equatorial; C4 on C14 equatorial, 0.00
- 2: C8 on C9 equatorial; C4 on C14 equatorial, 11.11
- 3: differs in other angles, 22.39